Bonds broken and formed (calculated, isolated molecules, 298.15 K, bond dissociation enthalpies in kJ/mol, ±2 kJ/mol):

Nc1cc2cccc(F)c2[nH]1 + hydrogen ([H][H]) -> Nc1cc2ccccc2[nH]1 + hydrogen fluoride (F): ΔH -81 kJ/mol
  broken: C-F in Nc1cc2cccc(F)c2[nH]1 528, H-H in hydrogen ([H][H]) 435
  formed: C-H in Nc1cc2ccccc2[nH]1 474, F-H in hydrogen fluoride (F) 570